Calculated bond dissociation enthalpies (gas phase, 298.15 K, from a machine-learned potential, ±0.03 eV)

**c1snnc1CSC12CCNC1NCN2**

bond: radicals formed | bond dissociation enthalpy (eV)
- C-S: [CH2]c1csnn1 + [S]C12CCNC1NCN2 | 2.837
- C-S: [S]Cc1csnn1 + C1C[C]2NCNC2N1 | 3.208
- C-H: [CH](SC12CCNC1NCN2)c1csnn1 + [H] (hydrogen atom) | 3.710
- C-H: [CH]1NC2NCCC2(SCc2csnn2)N1 + [H] (hydrogen atom) | 3.903
- C-H: [CH]1CC2(SCc3csnn3)NCNC2N1 + [H] (hydrogen atom) | 3.950
- N-H: c1snnc1CSC12CCNC1NC[N]2 + [H] (hydrogen atom) | 4.036
- C-H: c1snnc1CSC12CCN[C]1NCN2 + [H] (hydrogen atom) | 4.089
- N-H: c1snnc1CSC12CCNC1[N]CN2 + [H] (hydrogen atom) | 4.109
- N-H: c1snnc1CSC12CC[N]C1NCN2 + [H] (hydrogen atom) | 4.148
- C-H: [CH]1CNC2NCNC12SCc1csnn1 + [H] (hydrogen atom) | 4.299
- C-C: [c]1csnn1 + [CH2]SC12CCNC1NCN2 | 4.442
- C-H: [c]1snnc1CSC12CCNC1NCN2 + [H] (hydrogen atom) | 5.163

**CC(c1ccc(Cl)c(C=Cc2nnsn2)c1)S(N)(=O)=O**

- C-S: C[CH]c1ccc(Cl)c(C=Cc2nnsn2)c1 + N[S](=O)=O | 2.723
- N-S: CC(c1ccc(Cl)c(C=Cc2nnsn2)c1)[S](=O)=O + [NH2] (amino radical) | 3.392
- C-C: [CH3] (methyl radical) + NS(=O)(=O)[CH]c1ccc(Cl)c(C=Cc2nnsn2)c1 | 3.569
- C-H: C[C](c1ccc(Cl)c(C=Cc2nnsn2)c1)S(N)(=O)=O + [H] (hydrogen atom) | 3.986
- C-Cl: CC(c1cc[c]c(C=Cc2nnsn2)c1)S(N)(=O)=O + [Cl] (chlorine atom) | 4.186
- C-H: [CH2]C(c1ccc(Cl)c(C=Cc2nnsn2)c1)S(N)(=O)=O + [H] (hydrogen atom) | 4.435
- C-C: C[CH]S(N)(=O)=O + Clc1cc[c]cc1C=Cc1nnsn1 | 4.495
- C-H: CC(c1ccc(Cl)c([C]=Cc2nnsn2)c1)S(N)(=O)=O + [H] (hydrogen atom) | 4.512
- N-H: CC(c1ccc(Cl)c(C=Cc2nnsn2)c1)S([NH])(=O)=O + [H] (hydrogen atom) | 4.632
- C-H: CC(c1ccc(Cl)c(C=[C]c2nnsn2)c1)S(N)(=O)=O + [H] (hydrogen atom) | 4.743
- C-H: CC(c1[c]c(C=Cc2nnsn2)c(Cl)cc1)S(N)(=O)=O + [H] (hydrogen atom) | 4.875
- C-H: CC(c1[c]cc(Cl)c(C=Cc2nnsn2)c1)S(N)(=O)=O + [H] (hydrogen atom) | 4.876
- C-H: CC(c1c[c]c(Cl)c(C=Cc2nnsn2)c1)S(N)(=O)=O + [H] (hydrogen atom) | 4.961
- C-C: CC(c1c[c]c(Cl)cc1)S(N)(=O)=O + [CH]=Cc1nnsn1 | 5.220
- C-C: [CH]=Cc1cc(C(C)S(N)(=O)=O)ccc1Cl + [c]1nnsn1 | 5.364